Enthalpies of isomers of C13H18O (calculated, gas phase, 298.15 K, machine-learned potential, ±0.6 kcal/mol):

isomer	ΔH relative to the lowest isomer listed (kcal/mol)
CC(C)(C)c1cccc(CCC=O)c1	0.0
CC[C@H]1CO[C@H](Cc2ccccc2)C1	3.6
CO[C@H]1CCCC[C@@H]1c1ccccc1	4.5
O[C@H](CCc1ccccc1)CC1CC1	20.2
COc1ccc(CCC2CCC2)cc1	26.8
c1coc([C@@H]2CC[C@@H](C3CC3)CC2)c1	26.8